Distorted molecules, calculated positions (Å) and forces (eV/Å, ±0.009). Atoms in the order of the SMILES, hydrogens last

Nc1ccc(-c2ccc(-c3ccco3)o2)cc1

Energy above the relaxed shape: 0.162 eV

Positions:
N1 3.050 -0.199 4.547
C2 2.137 -0.296 3.497
C3 2.218 0.560 2.398
C4 1.350 0.419 1.326
C5 0.374 -0.580 1.318
C6 -0.533 -0.737 0.194
C7 -1.530 -1.625 -0.093
C8 -2.055 -1.256 -1.366
C9 -1.341 -0.169 -1.767
C10 -1.381 0.654 -2.943
C11 -0.652 1.731 -3.348
C12 -1.173 2.100 -4.628
C13 -2.170 1.223 -4.898
O14 -2.315 0.330 -3.879
O15 -0.412 0.159 -0.829
C16 0.296 -1.433 2.423
C17 1.160 -1.296 3.494
H18 2.723 -0.570 5.421
H19 3.458 0.713 4.663
H20 2.970 1.338 2.381
H21 1.427 1.092 0.484
H22 -1.848 -2.445 0.525
H23 -2.849 -1.726 -1.917
H24 0.149 2.192 -2.800
H25 -0.846 2.905 -5.260
H26 -2.789 1.110 -5.659
H27 -0.452 -2.215 2.446
H28 1.086 -1.971 4.336

Forces:
N1 0.011 -0.001 -0.023
C2 -0.008 0.008 -0.003
C3 0.003 -0.001 0.002
C4 -0.003 0.025 -0.020
C5 0.002 0.010 -0.019
C6 -0.006 -0.013 0.003
C7 0.006 0.005 0.007
C8 -0.010 -0.005 -0.003
C9 0.007 0.006 0.005
C10 -0.033 -0.027 -0.027
C11 0.011 0.018 -0.010
C12 -0.021 -0.067 0.050
C13 2.526 0.500 3.066
O14 0.072 0.028 0.060
O15 0.004 0.003 0.006
C16 -0.038 -0.030 -0.022
C17 0.041 0.001 0.029
H18 -0.015 -0.010 0.027
H19 -0.002 0.009 -0.003
H20 0.005 -0.002 0.004
H21 0.001 -0.015 0.015
H22 0.002 0.006 -0.001
H23 -0.004 -0.003 -0.003
H24 -0.001 -0.002 0.005
H25 0.001 0.010 -0.002
H26 -2.557 -0.466 -3.149
H27 0.009 0.014 0.001
H28 -0.004 -0.004 0.004

C=CCCC(=N)[C@@H]1CO1

Energy above the relaxed shape: 2.190 eV

Positions:
C1 -1.184 0.185 -2.046
C2 -0.400 -0.938 -1.785
C3 0.898 -0.862 -1.028
C4 1.296 0.420 -0.542
C5 0.457 1.031 0.654
N6 -0.054 2.048 0.605
C7 0.291 -0.050 1.719
C8 -0.970 -0.653 2.001
O9 -0.512 0.425 2.756
H10 -2.144 0.072 -2.449
H11 -0.940 1.230 -1.730
H12 -0.816 -1.841 -2.089
H13 0.945 -1.594 -0.325
H14 1.664 -1.059 -1.877
H15 2.410 0.426 -0.106
H16 1.325 1.307 -1.310
H17 -0.592 2.160 1.591
H18 1.238 -0.565 1.996
H19 -1.081 -1.658 2.387
H20 -1.782 -0.425 1.303

Forces:
C1 2.348 -0.836 1.503
C2 -1.521 4.528 0.607
C3 0.464 -0.366 -5.454
C4 2.487 5.931 2.021
C5 5.910 -13.475 -1.804
N6 -6.731 11.326 2.898
C7 2.421 1.083 -0.277
C8 -2.009 -0.882 -1.806
O9 -0.215 0.101 1.960
H10 -1.034 -0.277 -0.834
H11 0.057 -1.240 -0.262
H12 -0.258 -1.679 -0.365
H13 0.315 -2.262 1.928
H14 -0.762 -0.435 1.496
H15 -2.150 -0.352 -0.987
H16 -0.120 -1.951 1.017
H17 1.070 0.139 -2.562
H18 -0.781 0.358 -0.002
H19 0.392 0.134 0.677
H20 0.116 0.157 0.247